## Geometry of O=C(O)N1CCCN[C@H]1NO, C5H11N3O3, computed (gas phase, Å, at the energy minimum)

22
O=C(O)N1CCCN[C@H]1NO C5H11N3O3
H 0.482 1.072 -2.786
O -0.402 2.934 0.752
H -1.919 1.192 0.672
C 0.994 -0.240 -0.228
O 1.724 2.240 0.539
H 1.166 -1.534 1.296
H 1.995 0.113 0.006
C -0.601 -1.983 0.366
H 1.824 3.177 0.731
H -0.650 -2.913 0.930
C 0.384 2.041 0.517
C -1.359 0.385 0.212
H -2.578 -1.266 0.856
H 1.470 -1.133 -1.952
N 0.799 -1.545 0.354
N 0.806 -0.421 -1.667
O 1.259 0.773 -2.310
H -1.326 -0.788 2.006
H -1.686 0.283 -0.826
H -0.891 -2.207 -0.661
C -1.542 -0.935 0.945
N 0.050 0.755 0.248

Rotational constants (GHz): 1.480, 1.027, 0.767